Calculated conformers (isolated molecules, atoms numbered as in the SMILES, hydrogens last, machine-learned potential, ±0.4 kJ/mol)

N#Cc1ccc(/C=C/C=C/C=C/CF)cc1

{"conformer": "1", "shape": "C5-C6-C7-C8 -178°; C7-C8-C9-C10 -179°; C9-C10-C11-C12 -179°; C11-C12-C13-F14 0°", "energy_above_the_lowest_kj_per_mol": 0.00}
{"conformer": "2", "shape": "C5-C6-C7-C8 -179°; C7-C8-C9-C10 -179°; C9-C10-C11-C12 29°; C11-C12-C13-F14 1°", "energy_above_the_lowest_kj_per_mol": 13.16}
{"conformer": "3", "shape": "C5-C6-C7-C8 11°; C7-C8-C9-C10 27°; C9-C10-C11-C12 -180°; C11-C12-C13-F14 0°", "energy_above_the_lowest_kj_per_mol": 13.90}
{"conformer": "4", "shape": "C5-C6-C7-C8 12°; C7-C8-C9-C10 28°; C9-C10-C11-C12 32°; C11-C12-C13-F14 2°", "energy_above_the_lowest_kj_per_mol": 26.58}

N#Cc1ccc(/C=C/C=C\C=C/CF)cc1

{"conformer": "1", "shape": "C5-C6-C7-C8 -5°; C7-C8-C9-C10 179°; C9-C10-C11-C12 -177°; C11-C12-C13-F14 -130°", "energy_above_the_lowest_kj_per_mol": 0.00}
{"conformer": "2", "shape": "C5-C6-C7-C8 15°; C7-C8-C9-C10 177°; C9-C10-C11-C12 -53°; C11-C12-C13-F14 116°", "energy_above_the_lowest_kj_per_mol": 2.49}
{"conformer": "3", "shape": "C5-C6-C7-C8 1°; C7-C8-C9-C10 -175°; C9-C10-C11-C12 51°; C11-C12-C13-F14 135°", "energy_above_the_lowest_kj_per_mol": 5.72}
{"conformer": "4", "shape": "C5-C6-C7-C8 -10°; C7-C8-C9-C10 -177°; C9-C10-C11-C12 52°; C11-C12-C13-F14 134°", "energy_above_the_lowest_kj_per_mol": 6.13}
{"conformer": "5", "shape": "C5-C6-C7-C8 -168°; C7-C8-C9-C10 38°; C9-C10-C11-C12 -170°; C11-C12-C13-F14 130°", "energy_above_the_lowest_kj_per_mol": 13.81}

CC(=O)COC(=O)c1cccc(O[C@@H]2CCCNC2)c1

{"conformer": "1", "shape": "C1-C2-C4-O5 3°; C2-C4-O5-C6 78°; C4-O5-C6-O7 -3°; O5-C6-C8-C9 176°; C11-C12-O13-C14 175°; O13 on C14 equatorial", "energy_above_the_lowest_kj_per_mol": 0.00}
{"conformer": "2", "shape": "C1-C2-C4-O5 1°; C2-C4-O5-C6 -82°; C4-O5-C6-O7 1°; O5-C6-C8-C9 -1°; C11-C12-O13-C14 3°; O13 on C14 equatorial", "energy_above_the_lowest_kj_per_mol": 0.80}
{"conformer": "3", "shape": "C1-C2-C4-O5 7°; C2-C4-O5-C6 78°; C4-O5-C6-O7 -2°; O5-C6-C8-C9 -1°; C11-C12-O13-C14 -175°; O13 on C14 equatorial", "energy_above_the_lowest_kj_per_mol": 1.66}
{"conformer": "4", "shape": "C1-C2-C4-O5 169°; C2-C4-O5-C6 -72°; C4-O5-C6-O7 -5°; O5-C6-C8-C9 -3°; C11-C12-O13-C14 -9°; O13 on C14 axial", "energy_above_the_lowest_kj_per_mol": 2.24}
{"conformer": "5", "shape": "C1-C2-C4-O5 4°; C2-C4-O5-C6 79°; C4-O5-C6-O7 -3°; O5-C6-C8-C9 179°; C11-C12-O13-C14 -3°; O13 on C14 equatorial", "energy_above_the_lowest_kj_per_mol": 4.92}

O=C/C=C(/O)CC=O

{"conformer": "1", "shape": "O1-C2-C3-C4 0°; C3-C4-O5-H11 -180°; C3-C4-C6-C7 179°; C4-C6-C7-O8 1°; hydrogen bond O5-H···O8 1.74 Å", "energy_above_the_lowest_kj_per_mol": 0.00}
{"conformer": "2", "shape": "O1-C2-C3-C4 -4°; C3-C4-O5-H11 -3°; C3-C4-C6-C7 74°; C4-C6-C7-O8 18°", "energy_above_the_lowest_kj_per_mol": 10.46}
{"conformer": "3", "shape": "O1-C2-C3-C4 -179°; C3-C4-O5-H11 160°; C3-C4-C6-C7 -145°; C4-C6-C7-O8 -22°; hydrogen bond O5-H···O8 1.82 Å", "energy_above_the_lowest_kj_per_mol": 11.15}
{"conformer": "4", "shape": "O1-C2-C3-C4 -8°; C3-C4-O5-H11 -1°; C3-C4-C6-C7 80°; C4-C6-C7-O8 131°", "energy_above_the_lowest_kj_per_mol": 11.84}

O=C/C=C(\O)CC=O

{"conformer": "1", "shape": "O1-C2-C3-C4 0°; C3-C4-O5-H11 0°; C3-C4-C6-C7 111°; C4-C6-C7-O8 -135°; hydrogen bond O5-H···O1 1.65 Å", "energy_above_the_lowest_kj_per_mol": 0.00}
{"conformer": "2", "shape": "O1-C2-C3-C4 0°; C3-C4-O5-H11 0°; C3-C4-C6-C7 118°; C4-C6-C7-O8 152°; hydrogen bond O5-H···O1 1.67 Å", "energy_above_the_lowest_kj_per_mol": 3.14}
{"conformer": "3", "shape": "O1-C2-C3-C4 -1°; C3-C4-O5-H11 -1°; C3-C4-C6-C7 101°; C4-C6-C7-O8 -8°; hydrogen bond O5-H···O1 1.67 Å", "energy_above_the_lowest_kj_per_mol": 4.33}
{"conformer": "4", "shape": "O1-C2-C3-C4 -179°; C3-C4-O5-H11 -158°; C3-C4-C6-C7 140°; C4-C6-C7-O8 28°; hydrogen bond O5-H···O8 1.86 Å", "energy_above_the_lowest_kj_per_mol": 31.88}

CC(=O)NC#C[C@@H](CN1CCCNC1)[C@@H](N)c1ccc[nH]1

{"conformer": "1", "shape": "C1-C2-N4-C5 -178°; C6-C7-C8-N9 -173°; C7-C8-N9-C10 87°; C6-C7-C15-N16 -59°; C7-C15-N16-H39 69°; C8 on N9 axial; hydrogen bond N21-H···O3 2.03 Å", "energy_above_the_lowest_kj_per_mol": 0.00}
{"conformer": "2", "shape": "C1-C2-N4-C5 -2°; C6-C7-C8-N9 75°; C7-C8-N9-C10 -79°; C6-C7-C15-N16 -55°; C7-C15-N16-H39 -61°; C8 on N9 axial; hydrogen bond N16-H···N9 2.27 Å", "energy_above_the_lowest_kj_per_mol": 7.60}
{"conformer": "3", "shape": "C1-C2-N4-C5 -179°; C6-C7-C8-N9 -65°; C7-C8-N9-C10 154°; C6-C7-C15-N16 -61°; C7-C15-N16-H39 170°; C8 on N9 axial; hydrogen bond N21-H···O3 2.04 Å", "energy_above_the_lowest_kj_per_mol": 12.04}
{"conformer": "4", "shape": "C1-C2-N4-C5 176°; C6-C7-C8-N9 79°; C7-C8-N9-C10 -75°; C6-C7-C15-N16 58°; C7-C15-N16-H39 -172°; C8 on N9 axial", "energy_above_the_lowest_kj_per_mol": 12.59}
{"conformer": "5", "shape": "C1-C2-N4-C5 4°; C6-C7-C8-N9 -49°; C7-C8-N9-C10 -64°; C6-C7-C15-N16 43°; C7-C15-N16-H39 -53°; C8 on N9 axial", "energy_above_the_lowest_kj_per_mol": 17.56}